# Electron affinities of radicals (computed, isolated molecules, 298.15 K, from a machine-learned potential, ±0.019 eV)

radical	anion	electron affinity (eV)
CNC1([N]O)CN1	CNC1([N-]O)CN1	0.760
CNC1(N[O])CN1	CNC1(N[O-])CN1	0.858
C[N]C1(NO)CN1	C[N-]C1(NO)CN1	1.527
CNC1(NO)C[N]1	CNC1(NO)C[N-]1	1.814